# Computed isomers (isolated molecules, 298.15 K)

## C10H12F2N2O (±3 kJ/mol)

isomer	enthalpy above the lowest of these (kJ/mol)
Nc1ccc(CNC(=O)CC(F)F)cc1	0
ON[C@H]1CNc2cc(C(F)F)ccc2C1	197

## C16H13N5O2 (±1.4 kJ/mol)

isomer	enthalpy above the lowest of these (kJ/mol)
COc1ccc(/N=N/c2ncccc2/C=N/O)c2ccncc12	0
COc1ccc(/N=N/c2ncccc2/C=N\O)c2ccncc12	9
COc1ccc(/N=N\c2ncccc2/C=N/O)c2ccncc12	39

## C9H17NO2 (±0.9 kJ/mol)

isomer	enthalpy above the lowest of these (kJ/mol)
C/N=C(/CC(=O)O)CC(C)(C)C	0
C/N=C(\CC(=O)O)CC(C)(C)C	11

## C6H9N (±1.4 kJ/mol)

isomer	enthalpy above the lowest of these (kJ/mol)
CC/C=C(/C)C#N	0
C=C[C@H](C)CC#N	17
CC#C/C=C(/C)N	105
C#CCCC(C)=N	133
C#CCC(=N)CC	143
C#CC(=N)CCC	144
C#CC/C=C(/C)N	147
C#CC/C(C)=C\N	157
C=CCC#CCN	183
C=CCCC#CN	184
CC#C[C@H]1N[C@@H]1C	199
NCC#CC1CC1	206